# Calculated reaction enthalpies from bond strengths (isolated molecules, 298.15 K, bond dissociation enthalpies in kJ/mol, machine-learned potential, ±2 kJ/mol)

COC(=O)C=CS(C)(=O)=O + ammonia, N -> CS(=O)(=O)C=CC(N)=O + methanol, CO
Broken: C-O in COC(=O)C=CS(C)(=O)=O 399.5, N-H in ammonia, N 448.6
Formed: C-N in CS(=O)(=O)C=CC(N)=O 396.3, O-H in methanol, CO 438.1
ΔH = 848.1 - 834.4 = 13.7 kJ/mol